# Conformers of C[Si](C)(C)/C=C/C=C/C=C/O (computed, gas phase, atoms numbered as in the SMILES, hydrogens last, from a machine-learned potential, ±0.4 kJ/mol)

{"conformer": "1", "shape": "C1-Si2-C5-C6 180°; C5-C6-C7-C8 -180°; C7-C8-C9-C10 -180°; C9-C10-O11-H27 0°", "relative_energy_kj_per_mol": 0.0}
{"conformer": "2", "shape": "C1-Si2-C5-C6 61°; C5-C6-C7-C8 180°; C7-C8-C9-C10 180°; C9-C10-O11-H27 -180°", "relative_energy_kj_per_mol": 4.2}
{"conformer": "3", "shape": "C1-Si2-C5-C6 -121°; C5-C6-C7-C8 180°; C7-C8-C9-C10 31°; C9-C10-O11-H27 3°", "relative_energy_kj_per_mol": 8.4}
{"conformer": "4", "shape": "C1-Si2-C5-C6 1°; C5-C6-C7-C8 -179°; C7-C8-C9-C10 -32°; C9-C10-O11-H27 171°", "relative_energy_kj_per_mol": 12.5}
{"conformer": "5", "shape": "C1-Si2-C5-C6 -175°; C5-C6-C7-C8 179°; C7-C8-C9-C10 30°; C9-C10-O11-H27 -173°", "relative_energy_kj_per_mol": 17.2}